A relaxed molecule: computed positions (Å); atoms in no particular order

atom x y z
C1 -2.390 1.624 -1.072
C2 0.488 -1.385 1.407
C3 -0.489 -2.347 1.600
H4 0.846 0.953 -1.795
H5 -2.863 -1.042 -0.437
H6 4.916 -1.656 1.943
H7 3.954 -0.810 3.182
C8 -0.113 1.451 -1.815
H9 -3.550 3.202 -1.968
O10 1.657 -1.519 2.149
C11 2.852 -1.483 1.494
C12 -1.705 -2.207 0.940
H13 -3.199 1.292 -0.437
H14 0.499 2.880 -3.303
H15 3.839 -2.557 3.043
O16 2.964 -1.348 0.309
C17 3.972 -1.638 2.476
H18 1.055 0.449 0.465
C19 -0.303 2.528 -2.671
C20 -0.934 -0.161 -0.096
Cl21 -1.789 4.491 -3.780
C22 -2.594 2.703 -1.923
C23 -1.926 -1.127 0.096
H24 -0.295 -3.180 2.260
C25 -1.150 0.984 -1.003
C26 -1.545 3.147 -2.717
C27 0.281 -0.295 0.578
H28 -2.476 -2.951 1.075

Bonds of each atom but hydrogen, with their lengths:
C1: H13 1.081, C22 1.389, C25 1.397
C2: C3 1.385, O10 1.391, C27 1.385
C3: C2 1.385, C12 1.391, H24 1.080
C8: H4 1.081, C19 1.389, C25 1.397
O10: C2 1.391, C11 1.363
C11: O10 1.363, O16 1.198, C17 1.498
C12: C3 1.391, C23 1.388, H28 1.080
O16: C11 1.198
C17: H6 1.084, H7 1.088, C11 1.498, H15 1.088
C19: C8 1.389, H14 1.080, C26 1.388
C20: C23 1.398, C25 1.477, C27 1.396
Cl21: C26 1.731
C22: C1 1.389, H9 1.079, C26 1.389
C23: H5 1.081, C12 1.388, C20 1.398
C25: C1 1.397, C8 1.397, C20 1.477
C26: C19 1.388, Cl21 1.731, C22 1.389
C27: C2 1.385, H18 1.080, C20 1.396

Double bond: C11=O16
Aromatic bonds: C1:C22, C1:C25, C2:C3, C2:C27, C3:C12, C8:C19, C8:C25, C12:C23, C19:C26, C20:C23, C20:C27, C22:C26

SMILES: CC(=O)Oc1cccc(-c2ccc(Cl)cc2)c1

Atoms in the order of the SMILES: C17, C11, O16, O10, C2, C3, C12, C23, C20, C25, C1, C22, C26, Cl21, C19, C8, C27